Computed bond dissociation enthalpies of C=CCC(N)CC#N (gas phase, 298.15 K, from a machine-learned potential, ±1.9 kJ/mol)

bond	radicals formed	bond dissociation enthalpy (kJ/mol)
C-C	[CH2]C=C (allyl radical) + N#CC[CH]N	291.2
C-C	C=CC[CH]N + [CH2]C#N	324.0
C-H	C=C[CH]C(N)CC#N + [H] (hydrogen atom)	369.6
C-N	C=CC[CH]CC#N + [NH2] (amino radical)	370.2
C-H	C=CC[C](N)CC#N + [H] (hydrogen atom)	383.2
C-H	C=CCC(N)[CH]C#N + [H] (hydrogen atom)	393.3
N-H	C=CCC([NH])CC#N + [H] (hydrogen atom)	424.0
C-C	[CH]=C (vinyl radical) + [CH2]C(N)CC#N	426.2
C-H	C=[C]CC(N)CC#N + [H] (hydrogen atom)	452.4
C-H	[CH]=CCC(N)CC#N + [H] (hydrogen atom)	466.6
C-C	[CH2]C(N)CC=C + [C]#N	516.2